Computed conformers (gas phase, atoms numbered as in the SMILES, hydrogens last, ±0.4 kJ/mol)

**NC(=O)c1ccc(CCO)nc1**

conformer	shape	energy above the lowest (kJ/mol)
1	H13-N1-C2-O3 -8°; N1-C2-C4-C5 -163°; C6-C7-C8-C9 -147°; C7-C8-C9-O10 -70°; C8-C9-O10-H21 56°; hydrogen bond O10-H···N11 2.04 Å	0.0
2	H13-N1-C2-O3 9°; N1-C2-C4-C5 -18°; C6-C7-C8-C9 151°; C7-C8-C9-O10 71°; C8-C9-O10-H21 -58°; hydrogen bond O10-H···N11 2.05 Å	3.3

**CC(=O)c1ccc(Br)cc1CS(C)(=O)=O**

conformer	shape	energy above the lowest (kJ/mol)
1	C1-C2-C4-C5 -23°; C9-C10-C11-S12 -73°; C10-C11-S12-C13 -60°	0.0
2	C1-C2-C4-C5 42°; C9-C10-C11-S12 -95°; C10-C11-S12-C13 -169°	0.1
3	C1-C2-C4-C5 44°; C9-C10-C11-S12 -101°; C10-C11-S12-C13 65°	1.3

**c1ccc(Oc2ccc(-c3ccncc3)[nH]2)cc1**

conformer	shape	energy above the lowest (kJ/mol)
1	C3-C4-O5-C6 177°; C4-O5-C6-C7 98°; C8-C9-C10-C11 -161°	0.0
2	C3-C4-O5-C6 174°; C4-O5-C6-C7 100°; C8-C9-C10-C11 163°	0.2
3	C3-C4-O5-C6 -175°; C4-O5-C6-C7 -95°; C8-C9-C10-C11 0°	0.4
4	C3-C4-O5-C6 -69°; C4-O5-C6-C7 -14°; C8-C9-C10-C11 165°	2.5

**COC(=O)c1c(NO)cccc1S(=O)(=O)N[C@H]1CC[C@H](C(N)=O)C1**

conformer	shape	energy above the lowest (kJ/mol)
1	C1-O2-C3-O4 -5°; O2-C3-C5-C6 61°; C5-C6-N7-O8 -168°; C6-N7-O8-H29 -121°; C11-C12-S13-O14 -9°; hydrogen bond N16-H···O4 2.06 Å	0.0
2	C1-O2-C3-O4 0°; O2-C3-C5-C6 -59°; C5-C6-N7-O8 -46°; C6-N7-O8-H29 -111°; C11-C12-S13-O14 137°; hydrogen bond N16-H···O4 2.01 Å	12.2
3	C1-O2-C3-O4 -5°; O2-C3-C5-C6 66°; C5-C6-N7-O8 40°; C6-N7-O8-H29 -119°; C11-C12-S13-O14 -137°; hydrogen bond N16-H···O4 2.05 Å	13.2
4	C1-O2-C3-O4 -11°; O2-C3-C5-C6 129°; C5-C6-N7-O8 163°; C6-N7-O8-H29 122°; C11-C12-S13-O14 141°; hydrogen bond N7-H···O4 2.11 Å	16.0
5	C1-O2-C3-O4 4°; O2-C3-C5-C6 -90°; C5-C6-N7-O8 21°; C6-N7-O8-H29 -115°; C11-C12-S13-O14 142°; hydrogen bond N16-H···O4 2.20 Å	18.1

**COC(=O)c1c(NO)cccc1S(=O)(=O)N[C@H]1CC[C@@H](C(N)=O)C1**

conformer	shape	energy above the lowest (kJ/mol)
1	C1-O2-C3-O4 9°; O2-C3-C5-C6 -127°; C5-C6-N7-O8 -164°; C6-N7-O8-H29 -124°; C11-C12-S13-O14 -12°; hydrogen bond N7-H···O4 2.10 Å; hydrogen bond N16-H···O23 2.16 Å	0.0
2	C1-O2-C3-O4 -4°; O2-C3-C5-C6 60°; C5-C6-N7-O8 -167°; C6-N7-O8-H29 -122°; C11-C12-S13-O14 -8°; hydrogen bond N16-H···O4 2.06 Å	15.2
3	C1-O2-C3-O4 12°; O2-C3-C5-C6 -127°; C5-C6-N7-O8 -163°; C6-N7-O8-H29 -123°; C11-C12-S13-O14 -143°; hydrogen bond N7-H···O4 2.12 Å; hydrogen bond N16-H···O23 2.07 Å	17.6
4	C1-O2-C3-O4 -5°; O2-C3-C5-C6 65°; C5-C6-N7-O8 40°; C6-N7-O8-H29 -119°; C11-C12-S13-O14 -5°; hydrogen bond N16-H···O4 2.04 Å	22.4
5	C1-O2-C3-O4 -6°; O2-C3-C5-C6 62°; C5-C6-N7-O8 -167°; C6-N7-O8-H29 -121°; C11-C12-S13-O14 -136°; hydrogen bond N16-H···O4 1.96 Å	26.0

**O=C1[C@@H](C(F)(F)F)CC[C@H]1c1cccs1**

conformer	shape	energy above the lowest (kJ/mol)
1	C2-C3-C4-F5 -67°; C9-C10-C11-C12 144°	0.0
2	C2-C3-C4-F5 58°; C9-C10-C11-C12 -137°	2.4
3	C2-C3-C4-F5 176°; C9-C10-C11-C12 86°	3.6